Computed positions (Å) and forces (eV/Å, ±0.009), a distorted molecule. Atoms in the order of the SMILES, hydrogens last

C=CC[C@H]1C(=O)NC(=O)[C@H]1SC

Energy above the relaxed shape: 1.141 eV

{"atoms": ["C", "C", "C", "C", "C", "O", "N", "C", "O", "C", "S", "C", "H", "H", "H", "H", "H", "H", "H", "H", "H", "H", "H"],
 "positions": [[-1.288, 2.967, -1.643], [-1.211, 1.702, -1.124], [-0.806, 1.507, 0.364], [0.5, 0.703, 0.352], [1.12, 0.606, 1.766], [0.94, 1.396, 2.706], [1.763, -0.616, 1.815], [1.657, -1.351, 0.785], [2.168, -2.43, 0.587], [0.607, -0.725, -0.15], [-1.038, -1.547, 0.112], [-0.631, -3.14, -0.692], [-1.015, 3.897, -1.129], [-1.645, 3.137, -2.587], [-1.58, 0.883, -1.685], [-1.614, 0.906, 0.805], [-0.68, 2.446, 0.868], [1.352, 1.402, -0.185], [2.288, -0.891, 2.647], [0.917, -0.735, -1.191], [-1.527, -3.765, -0.61], [0.198, -3.564, -0.055], [-0.351, -2.984, -1.673]],
 "forces": [[0.821, -1.378, 2.331], [-0.026, 3.416, 1.408], [-0.235, -1.583, -2.522], [2.653, 2.628, 0.673], [-2.112, 1.729, 1.351], [1.005, -1.895, -2.021], [1.488, 3.084, 5.363], [-1.563, -3.177, -4.749], [0.515, -0.306, 0.099], [-0.594, 0.463, 0.013], [0.847, -0.148, -0.609], [0.007, -0.473, 3.461], [0.029, -0.727, 0.225], [-0.77, 0.122, -2.325], [-0.066, -0.781, -0.364], [0.312, 0.286, 0.307], [0.07, 0.265, 0.203], [-2.02, -1.686, 0.843], [-0.225, 0.074, -0.482], [-0.137, -0.466, -0.053], [0.271, 0.166, -0.097], [-0.86, 0.154, -1.078], [0.588, 0.229, -1.977]]}